Bonds broken and formed (computed, isolated molecules, 298.15 K, bond dissociation enthalpies in kcal/mol, ±0.6 kcal/mol):

NCCNS(=O)(=O)c1cccc(F)c1 + C -> CS(=O)(=O)NCCN + Fc1ccccc1
Broken: S-C in NCCNS(=O)(=O)c1cccc(F)c1 84.3, C-H in C 104.7
Formed: S-C in CS(=O)(=O)NCCN 74.0, C-H in Fc1ccccc1 112.9
ΔH = 189.0 - 186.9 = 2.1 kcal/mol